## Computed geometry (gas phase, Å, at the energy minimum)

44
C14H22N2O2S4
H 0.065 2.943 4.290
C -2.721 -2.499 -2.846
H -3.747 -2.635 -3.175
H -1.193 3.588 -0.428
H -1.964 1.464 -0.933
O 1.449 0.213 2.946
N -1.570 3.083 0.365
H -2.883 -4.296 -1.663
C -0.650 3.222 1.486
C -1.545 1.654 0.051
H 0.416 1.819 -0.679
C 3.171 1.510 0.715
C 0.419 2.073 1.387
C 1.795 -0.532 -0.010
H 3.383 0.935 1.614
H 3.702 0.079 -0.737
H -0.004 -0.351 -1.170
C -0.989 -3.340 -1.331
S 0.397 1.179 2.963
H 1.794 -2.133 -3.499
C 1.003 -2.465 -2.874
H 4.070 2.067 0.446
H -2.128 1.108 0.793
H 2.013 -0.821 1.016
C 2.778 0.568 -0.421
N 0.805 2.284 4.096
H 1.963 -1.414 -0.626
C -0.064 1.273 0.139
H -0.630 -4.169 -0.719
H -1.218 3.098 2.408
H 2.422 1.135 -1.285
C -1.654 -2.303 -0.410
H -0.182 4.206 1.495
S 2.031 2.853 1.137
S -2.676 -1.258 -1.507
H -2.329 -2.860 0.242
O -0.950 0.801 3.244
H -2.120 -2.139 -3.679
H -1.779 -4.449 -3.040
S -0.669 -1.416 0.813
C -2.131 -3.777 -2.258
C 0.303 -0.192 -0.134
C 0.122 -2.828 -2.134
H 1.697 2.723 3.914

Structure: C#C[C@@H]1CCS[C@@H]1S[C@@H]1CCCS[C@@]2(S(N)(=O)=O)CNC[C@H]12

44
C14H22N2O2S4
H 0.424 0.085 0.864
O -0.432 2.157 -3.351
H 1.005 -1.927 2.209
C -1.545 -0.703 1.279
H -1.853 4.183 -2.592
C -1.221 1.652 -0.891
H 4.230 -4.068 1.887
S 0.425 -2.087 -0.102
H -2.150 -1.299 -1.312
H -1.383 -1.640 1.813
H -2.462 -0.852 0.702
C 2.864 0.796 0.144
C -0.615 0.219 -0.994
S -0.275 2.703 -2.039
C 3.736 -2.638 0.336
C -0.346 -0.482 0.342
N -0.985 4.171 -2.079
C -2.239 1.722 1.783
H -3.303 1.161 -0.617
H 3.351 -1.625 2.182
H -0.824 0.549 2.871
H -1.123 -1.055 -2.716
H 3.323 -2.664 -0.672
S -1.052 2.539 0.690
C 3.584 -3.989 1.015
C -1.757 0.389 2.324
H -2.496 0.036 3.048
C -1.624 -0.544 -1.897
H 3.787 -4.820 0.344
H -2.205 0.812 -3.273
C 2.916 -1.661 1.177
H -1.041 4.614 -1.172
C -2.656 1.476 -1.435
H -3.076 2.391 -1.849
C 1.518 -2.306 1.326
C 2.890 -0.311 0.624
H 4.779 -2.329 0.277
S 1.842 -4.082 1.547
H 2.777 1.760 -0.297
H 0.352 0.282 -1.494
N -2.596 0.418 -2.427
H -3.210 1.635 1.299
O 1.019 2.890 -1.470
H -2.353 2.441 2.595

Structure: C#C[C@@H]1CCS[C@@H]1S[C@@H]1CCCS[C@]2(S(N)(=O)=O)CNC[C@H]12

44
C14H22N2O2S4
H 2.467 1.168 2.572
S 2.560 0.814 -1.863
S -1.873 1.430 0.551
C -3.496 -1.196 -1.583
H -2.229 -2.583 2.509
C -2.879 -2.371 1.660
H 3.765 -1.669 -1.457
C 0.847 0.917 0.496
H 3.763 1.899 0.092
O 2.376 -1.551 1.576
S 2.271 -1.355 0.162
C 0.023 1.388 -2.888
H -3.119 -3.308 1.159
H 1.488 0.080 -3.806
H -4.544 -2.074 3.038
H -1.172 2.641 -1.624
N 3.662 -1.911 -0.480
H -0.576 0.049 -0.847
C -2.058 -0.087 1.512
N 2.595 1.833 1.818
C -4.130 -1.645 2.129
H -1.147 -1.767 0.494
C 1.101 0.310 -2.813
H 0.546 2.760 -1.319
C 1.283 2.168 1.271
H 4.470 -1.670 0.075
H 1.391 3.027 0.605
S -3.597 0.061 2.485
H -1.228 -0.179 2.212
H 0.731 -0.620 -2.389
C -2.885 -1.268 -0.546
H 4.038 0.479 1.107
O 1.197 -1.954 -0.572
C 3.276 1.157 0.726
H 0.582 2.432 2.057
C -0.378 1.028 -0.411
C -2.155 -1.405 0.714
H -4.892 -1.632 1.353
H 0.310 2.150 -3.613
C -0.254 2.057 -1.544
H -4.034 -1.120 -2.495
H -0.892 0.916 -3.256
H 0.609 0.175 1.265
C 2.186 0.425 -0.131

Structure: C#C[C@@H]1CCS[C@@H]1S[C@H]1CCCS[C@@]2(S(N)(=O)=O)CNC[C@@H]12

44
C14H22N2O2S4
H -0.659 1.386 -0.287
C 0.749 0.211 -1.294
H 0.478 2.286 1.449
H 0.727 -0.191 -3.922
S 3.501 0.582 -1.627
H 1.642 0.988 1.585
H -4.358 0.407 3.082
C 1.936 -1.335 -2.767
H -5.044 -1.658 2.016
C -2.779 1.796 1.248
H 0.570 -2.558 0.534
H 2.732 -1.091 -3.468
H 1.985 -2.402 -2.565
H 0.940 1.116 -1.881
C -2.289 -0.574 0.541
C -0.190 -0.622 -2.175
C 2.100 -0.545 -1.421
H 1.619 -3.742 -0.113
C 0.175 0.751 0.020
H 4.246 2.388 -0.439
C -2.412 2.943 1.307
S -0.581 -0.473 1.149
N 0.626 -1.003 -3.325
H 1.747 2.865 -0.815
C -3.265 0.420 1.200
H 2.435 3.281 0.737
S -2.947 -2.213 0.970
C 1.117 1.618 0.869
C -4.003 -1.601 2.329
O 2.594 -1.041 1.114
C 2.158 2.436 0.103
O 3.664 -2.482 -0.600
H -2.085 3.952 1.361
C 3.453 1.681 -0.190
H -2.674 -0.126 3.186
H 3.767 1.123 0.690
H -2.291 -0.466 -0.541
H -1.065 -0.058 -2.498
C -3.578 -0.162 2.578
H -0.520 -1.523 -1.657
S 2.537 -1.738 -0.135
H -3.858 -2.235 3.199
H -4.182 0.400 0.602
N 1.282 -2.791 -0.150

Structure: C#C[C@@H]1CCS[C@@H]1S[C@H]1CCCS[C@]2(S(N)(=O)=O)CNC[C@@H]12